Bonds broken and formed (calculated, gas phase, 298.15 K, bond dissociation enthalpies in kJ/mol, from a machine-learned potential, ±1.8 kJ/mol)

[O-][O+]=CC1CO1 + hydrogen chloride, Cl → [O-][O+]=CC1(Cl)CO1 + hydrogen, [H][H]; broken C-H in [O-][O+]=CC1CO1 313.1, Cl-H in hydrogen chloride, Cl 431.1; formed C-Cl in [O-][O+]=CC1(Cl)CO1 230.9, H-H in hydrogen, [H][H] 435.4; ΔH 744.2 - 666.3 = 77.9 kJ/mol